**Tautomers, calculated (isolated molecules, 298.15 K, ±1.7 kJ/mol)**

tautomer A: tautomer B | ΔH (A to B) (kJ/mol) | ΔG (A to B) (kJ/mol)
- CC(C)c1nc(F)co1: CC(C)=C1NC(F)=CO1 | 115 | 112
- CC(C)c1nc(N)co1: CC(C)C1=NC(=N)CO1 | 8 | 8
- CC(C)c1nc(N)co1: CC(C)=C1N=C(N)CO1 | 30 | 28
- CC(C)c1nc(N)co1: CC(C)=C1NC(=N)CO1 | 54 | 49
- CC(C)c1nc(N)co1: CC(C)=C1NC(N)=CO1 | 107 | 104
- CCc1coc(C)n1: C=C1NC(CC)=CO1 | 108 | 109